Conformers (computed, isolated molecules, atoms numbered as in the SMILES, hydrogens last, ±0.4 kJ/mol):

C1CCC[C@]23CCCC[C@@H]2CCCSC[C@@H]3CC1

| conformer | shape | ΔE (kJ/mol) |
| --- | --- | --- |
| 1 | C4 on C5 axial; C16 on C5 equatorial; C11 on C10 equatorial | 0.00 |
| 2 | C4 on C5 axial; C16 on C5 equatorial; C11 on C10 equatorial | 5.97 |
| 3 | differs in other angles | 11.60 |
| 4 | C4 on C5 axial; C16 on C5 equatorial; C11 on C10 equatorial | 23.24 |

C1CCC[C@]23CCCCCC[C@@H]2CC[C@@H]3CC1

| conformer | shape | ΔE (kJ/mol) |
| --- | --- | --- |
| 1 | differs in other angles | 0.00 |
| 2 | differs in other angles | 7.89 |
| 3 | differs in other angles | 13.61 |

C1CCC[C@]23CCCCO[C@H]2CCC[C@@H]3CC1

| conformer | shape | ΔE (kJ/mol) |
| --- | --- | --- |
| 1 | C4 on C5 equatorial; C6 on C5 axial; O10 on C11 equatorial; C16 on C15 axial | 0.00 |
| 2 | C4 on C5 equatorial; C6 on C5 axial; O10 on C11 equatorial; C16 on C15 axial | 7.45 |
| 3 | C4 on C5 axial; C6 on C5 equatorial; O10 on C11 axial; C16 on C15 equatorial | 10.38 |
| 4 | differs in other angles | 20.80 |

C1CCC[C@]23CCCCO[C@@H]2CCC[C@H]3CC1

| conformer | shape | ΔE (kJ/mol) |
| --- | --- | --- |
| 1 | differs in other angles | 0.00 |
| 2 | differs in other angles | 2.41 |
| 3 | differs in other angles | 6.98 |
| 4 | differs in other angles | 18.29 |

C1CCC[C@]23CCCCO[C@@H]2CCC[C@@H]3CC1

| conformer | shape | ΔE (kJ/mol) |
| --- | --- | --- |
| 1 | C4 on C5 axial; C6 on C5 equatorial; O10 on C11 equatorial; C16 on C15 equatorial | 0.00 |
| 2 | differs in other angles | 3.18 |
| 3 | C4 on C5 axial; C6 on C5 equatorial; O10 on C11 equatorial; C16 on C15 equatorial | 10.93 |
| 4 | differs in other angles | 17.35 |
| 5 | differs in other angles | 24.67 |

C1CCC[C@]23CCCS[C@H]2CCN[C@H]3CC1

| conformer | shape | ΔE (kJ/mol) |
| --- | --- | --- |
| 1 | C4 on C5 axial; C14 on C5 equatorial; C11 on C10 axial; C4 on C5 equatorial; C6 on C5 axial; S9 on C10 equatorial; C15 on C14 equatorial | 0.00 |
| 2 | C4 on C5 axial; C14 on C5 equatorial; C11 on C10 axial; C4 on C5 equatorial; C6 on C5 axial; S9 on C10 equatorial; C15 on C14 equatorial | 10.41 |
| 3 | C4 on C5 axial; C14 on C5 equatorial; C11 on C10 axial; C4 on C5 equatorial; C6 on C5 axial; S9 on C10 equatorial; C15 on C14 equatorial | 12.58 |
| 4 | C4 on C5 axial; C14 on C5 equatorial; C11 on C10 axial; C4 on C5 equatorial; C6 on C5 axial; S9 on C10 equatorial; C15 on C14 equatorial | 23.75 |